Electron affinities of radicals (computed, gas phase, 298.15 K, machine-learned potential, ±0.5 kcal/mol)

radical	anion	electron affinity (kcal/mol)
[CH2]C(=O)NC1CCC(N(C)C)CC1	[CH2-]C(=O)NC1CCC(N(C)C)CC1	36.7
N#C[CH]C(=C=O)Cc1cccs1	N#C[CH-]C(=C=O)Cc1cccs1	38.7
COC(=O)c1nc(C[O])c[nH]1	COC(=O)c1nc(C[O-])c[nH]1	49.4
C#C[CH]C(=O)NCO	C#C[CH-]C(=O)NCO	50.9
[O]Cc1ccc(CO)cc1	[O-]Cc1ccc(CO)cc1	52.6
C#CCC(=O)NC[O]	C#CCC(=O)NC[O-]	60.4
CC(=O)[N]C1CCC(N(C)C)CC1	CC(=O)[N-]C1CCC(N(C)C)CC1	63.8
NC(O)(C[S])c1ccncc1	NC(O)(C[S-])c1ccncc1	67.8
[O]c1ccnc(Cc2ccccc2)c1	[O-]c1ccnc(Cc2ccccc2)c1	70.7
C#CCC(=O)[N]CO	C#CCC(=O)[N-]CO	74.4
COC(=O)C1=NC(CO)=C[N]1	COC(=O)c1nc(CO)c[n-]1	76.5
[C]#CCC(=O)NCO	[C-]#CCC(=O)NCO	83.0
O=S(=O)([N]c1c[nH]nn1)c1ccnnn1	O=S(=O)([N-]c1c[nH]nn1)c1ccnnn1	84.4
O=S(=O)(NC1=C[N]N=N1)c1ccnnn1	O=S(=O)(Nc1c[n-]nn1)c1ccnnn1	92.4